Acidities (computed, isolated molecules, 298.15 K, ±0.5 kcal/mol)

COC(CO)(OC)C1CCC1:

ion formed,atom,deprotonation enthalpy (kcal/mol)
COC(C[O-])(OC)C1CCC1,O,370.6

CC(=O)CCC(O)CO:

ion formed,atom,deprotonation enthalpy (kcal/mol)
CC(=O)[CH-]CC(O)CO,C,348.9
[CH2-]C(=O)CCC(O)CO,C,351.2
CC(=O)CCC([O-])CO,O,355.7
CC(=O)CCC(O)C[O-],O,361.1

O=C(O)C=CCCO:

ion formed,atom,deprotonation enthalpy (kcal/mol)
O=C([O-])C=CCCO,O,333.8
O=C(O)C=CCC[O-],O,367.0

CC(CCO)C(F)(F)F:

ion formed,atom,deprotonation enthalpy (kcal/mol)
CC(CC[O-])C(F)(F)F,O,366.7